Computed geometry (isolated molecules, Å, at the energy minimum):

C[S@@](=O)[C@@H](C=O)/C=C\Br, C5H7BrO2S

Rotational constants (GHz): 1.569, 0.542, 0.467

16
C[S@@](=O)[C@@H](C=O)/C=C\Br C5H7BrO2S
H -2.3626 -1.8527 0.1296
O 0.2744 0.8129 2.2670
O -2.4308 0.9210 -0.6128
C 2.1240 -0.3555 -1.2195
C -1.4600 -1.3112 0.4014
C -0.1489 1.3174 1.2541
Br 1.8579 0.4551 -2.8957
C 0.2078 0.8188 -0.1234
H -0.5972 -1.9717 0.3430
C 1.3676 -0.1051 -0.1532
S -1.3029 -0.0108 -0.8300
H 0.3265 1.6610 -0.8076
H -0.8635 2.1502 1.2823
H 1.6086 -0.6132 0.7721
H -1.5631 -0.8837 1.3961
H 2.9623 -1.0327 -1.2034

C[S@@](=O)[C@H](C=O)/C=C/Br, C5H7BrO2S

Rotational constants (GHz): 1.513, 0.466, 0.398

16
C[S@@](=O)[C@H](C=O)/C=C/Br C5H7BrO2S
H -0.0399 0.4971 2.5784
C -0.4760 -0.3566 2.0836
C -0.0841 -0.8086 0.8949
C 0.9931 -0.1289 0.1338
Br -1.8839 -1.1533 3.0384
H -0.5699 -1.6522 0.4236
S 0.3895 1.4741 -0.6371
H 2.6103 -0.6570 -1.2879
C 1.5930 -0.9458 -0.9792
H -1.5337 1.6455 -1.9575
O -0.0383 2.3136 0.5010
H -1.7807 0.5235 -0.5914
H -0.8593 -0.0087 -2.0423
H 1.7839 0.2620 0.7758
C -1.1042 0.8260 -1.3873
O 1.0002 -1.8309 -1.5466

C[S@@](=O)[C@H](C=O)/C=C\Br, C5H7BrO2S

Rotational constants (GHz): 1.422, 0.566, 0.449

16
C[S@@](=O)[C@H](C=O)/C=C\Br C5H7BrO2S
H -2.1252 0.6433 0.0341
C -0.6630 -0.3442 2.1107
S 0.0689 -1.6181 -0.1382
C -0.1449 0.0064 0.7257
H 2.0240 -0.6063 -1.0297
H 0.8637 0.4149 0.8187
H 0.5805 -0.2678 -2.0452
H 1.3443 -1.8817 -2.0800
H 0.0245 -0.9413 2.7247
H -1.4698 2.5801 -1.2375
Br 1.0153 2.6139 -0.9241
C -1.0723 0.8895 -0.0226
C 1.1146 -1.0161 -1.4634
O 0.9339 -2.4305 0.7468
C -0.7434 1.9687 -0.7275
O -1.7513 -0.0108 2.5075

C[S@@](=O)[C@@H](C=O)/C=C/C#N, C6H7NO2S

Rotational constants (GHz): 1.860, 0.661, 0.572

17
C[S@@](=O)[C@@H](C=O)/C=C/C#N C6H7NO2S
H -0.4651 -1.9516 2.1472
S -0.3288 -1.4374 -0.9237
C -0.3433 1.0103 0.3240
H 1.9089 -1.4154 -0.0571
C -0.0138 -1.0300 1.7583
C 1.4372 -1.1187 -0.9910
H -1.7978 -0.5430 0.6680
C -0.6953 3.1734 -0.7020
C -0.7199 -0.4016 0.5809
H 1.8013 -1.7335 -1.8106
H 0.5919 1.3509 0.7489
H 1.6134 -0.0671 -1.2082
C -1.0901 1.8272 -0.4301
H -2.0260 1.5018 -0.8645
N -0.3887 4.2657 -0.9365
O -0.4941 -2.8479 -0.5188
O 1.0103 -0.5832 2.2153